## Bond dissociation enthalpies, calculated (isolated molecules, 298.15 K, machine-learned potential, ±0.02 eV)

### CCC(=O)CBr

bond: radicals formed | bond dissociation enthalpy (eV)
- C-Br: [CH2]C(=O)CC + [Br] | 2.715
- C-C: CC[C]=O + [CH2]Br | 3.514
- C-C: [CH2]C + O=[C]CBr | 3.608
- C-C: [CH3] + [CH2]C(=O)CBr | 3.650
- C-H: C[CH]C(=O)CBr + [H] | 3.930
- C-H: CCC(=O)[CH]Br + [H] | 3.939
- C-H: [CH2]CC(=O)CBr + [H] | 4.417

### O=C(O)Cc1ncon1

- C-C: O=[C]O + [CH2]c1ncon1 | 3.565
- C-H: O=C(O)[CH]c1ncon1 + [H] | 3.998
- C-C: [CH2]C(=O)O + [c]1ncon1 | 4.625
- C-O: O=[C]Cc1ncon1 + [OH] | 4.751
- O-H: [O]C(=O)Cc1ncon1 + [H] | 4.797
- C-H: O=C(O)Cc1n[c]on1 + [H] | 5.169